Geometry, computed (isolated molecules, Å, at the energy minimum)

C[Si](C)(C)[C@@H](N)[C@H]([P@](CB(O)O)c1nnc[nH]1)[Si](C)(C)C, C11H28BN4O2PSi2

49
C[Si](C)(C)[C@@H](N)[C@H]([P@](CB(O)O)c1nnc[nH]1)[Si](C)(C)C
C 3.12 -1.75 -1.34
Si 2.87 -0.49 0.03
C 4.44 0.49 0.24
C 2.48 -1.40 1.63
C 1.49 0.76 -0.40
N 1.33 0.99 -1.86
C 0.11 0.46 0.23
P -0.58 -1.09 -0.51
C -1.84 -0.57 -1.74
B -2.49 -1.80 -2.51
O -3.36 -2.65 -1.94
O -2.12 -1.98 -3.82
C -1.69 -1.61 0.84
N -2.95 -1.95 0.73
N -3.41 -2.37 1.96
C -2.40 -2.26 2.79
N -1.30 -1.80 2.13
Si -0.99 2.00 0.42
C -1.46 2.84 -1.17
C -0.00 3.21 1.46
C -2.53 1.54 1.40
H 3.42 -1.27 -2.27
H 2.22 -2.33 -1.52
H 3.91 -2.44 -1.05
H 4.67 1.08 -0.65
H 4.36 1.19 1.08
H 5.30 -0.16 0.43
H 3.35 -1.98 1.95
H 2.23 -0.71 2.43
H 1.66 -2.10 1.48
H 1.83 1.71 0.02
H 2.12 1.51 -2.22
H 1.33 0.11 -2.36
H 0.30 0.18 1.28
H -2.61 0.02 -1.25
H -1.30 0.07 -2.44
H -3.49 -2.46 -0.99
H -2.56 -2.75 -4.18
H -2.42 -2.50 3.83
H -0.38 -1.65 2.52
H -1.88 3.83 -0.95
H -2.20 2.29 -1.74
H -0.58 2.97 -1.81
H -0.64 4.05 1.75
H 0.85 3.62 0.91
H 0.38 2.75 2.37
H -3.19 0.86 0.86
H -2.27 1.07 2.35
H -3.10 2.45 1.62

Rotational constants (GHz): 0.273, 0.185, 0.175

C[Si](C)(C)[C@@H](N)[C@H]([P@@](CB(O)O)c1nnc[nH]1)[Si](C)(C)C, C11H28BN4O2PSi2

49
C[Si](C)(C)[C@@H](N)[C@H]([P@@](CB(O)O)c1nnc[nH]1)[Si](C)(C)C
C 1.61 3.92 1.50
Si 1.77 2.25 0.66
C 3.07 1.24 1.55
C 2.22 2.55 -1.13
C 0.06 1.42 0.89
N -0.91 2.06 -0.03
C 0.01 -0.12 0.81
P 0.92 -0.77 -0.69
C 0.85 -2.59 -0.51
B 1.26 -3.34 -1.84
O 0.65 -4.54 -2.09
O 2.30 -2.84 -2.57
C -0.29 -0.66 -2.03
N -0.55 -1.64 -2.88
N -1.42 -1.15 -3.83
C -1.65 0.10 -3.52
N -0.96 0.46 -2.41
Si -1.68 -0.85 1.32
C -2.43 0.29 2.61
C -2.88 -1.04 -0.10
C -1.46 -2.50 2.18
H 1.37 3.81 2.56
H 0.83 4.53 1.04
H 2.55 4.48 1.43
H 4.02 1.78 1.57
H 3.23 0.28 1.06
H 2.78 1.05 2.59
H 1.40 3.04 -1.66
H 2.45 1.62 -1.64
H 3.08 3.21 -1.18
H -0.20 1.68 1.93
H -1.86 1.88 0.30
H -0.80 3.06 -0.01
H 0.68 -0.47 1.61
H 1.57 -2.86 0.28
H -0.13 -2.94 -0.20
H 0.89 -4.95 -2.92
H 2.48 -3.30 -3.39
H -2.30 0.76 -4.06
H -1.00 1.30 -1.82
H -1.77 0.39 3.47
H -2.64 1.30 2.24
H -3.37 -0.13 2.95
H -2.51 -1.72 -0.87
H -3.11 -0.09 -0.58
H -3.82 -1.45 0.29
H -2.36 -2.73 2.75
H -1.29 -3.33 1.49
H -0.62 -2.47 2.88

Rotational constants (GHz): 0.292, 0.195, 0.173

C#C/C=C/N[C@H](C=C)C(F)F, C8H9F2N

20
C#C/C=C/N[C@H](C=C)C(F)F
C 3.11 2.25 2.31
C 2.35 1.60 1.63
C 1.48 0.85 0.80
C 0.59 -0.02 1.32
N -0.24 -0.87 0.62
C -0.34 -0.82 -0.82
C -1.20 0.29 -1.38
C -1.80 1.22 -0.65
C -0.83 -2.18 -1.27
F -2.06 -2.43 -0.75
F -0.94 -2.22 -2.62
H 3.77 2.82 2.92
H 1.55 1.01 -0.27
H 0.52 -0.13 2.39
H -1.07 -1.16 1.10
H 0.67 -0.73 -1.22
H -1.30 0.29 -2.46
H -1.70 1.24 0.43
H -2.40 1.99 -1.11
H -0.17 -2.99 -0.95

Rotational constants (GHz): 2.352, 0.497, 0.472

C#C/C=C\N[C@H](C=C)C(F)F, C8H9F2N

20
C#C/C=C\N[C@H](C=C)C(F)F
C -3.26 -1.44 -0.58
C -2.79 -0.79 0.33
C -2.17 -0.04 1.36
C -0.83 0.11 1.41
N 0.05 -0.49 0.54
C 1.32 0.13 0.28
C 1.30 1.25 -0.73
C 0.18 1.73 -1.28
C 2.28 -0.97 -0.15
F 1.87 -1.51 -1.32
F 3.52 -0.46 -0.35
H -3.69 -2.01 -1.36
H -2.79 0.42 2.12
H -0.38 0.71 2.18
H -0.39 -0.92 -0.26
H 1.71 0.51 1.23
H 2.26 1.66 -0.99
H -0.79 1.34 -1.02
H 0.23 2.54 -1.99
H 2.35 -1.77 0.59

Rotational constants (GHz): 1.865, 0.598, 0.567

CC(=O)C/C=C(/O)CNC(C)=O, C8H13NO3

25
CC(=O)C/C=C(/O)CNC(C)=O
C -1.62 -2.67 -0.67
C -0.70 -1.65 -1.28
O -1.11 -0.60 -1.74
C 0.78 -1.96 -1.24
C 1.30 -1.57 0.12
C 1.50 -0.30 0.50
O 1.93 -0.02 1.76
C 1.29 0.89 -0.39
N 0.05 1.59 -0.12
C -0.10 2.35 0.98
C -1.43 3.02 1.17
O 0.81 2.48 1.80
H -2.63 -2.26 -0.58
H -1.64 -3.56 -1.30
H -1.25 -2.97 0.31
H 0.94 -3.03 -1.40
H 1.27 -1.42 -2.05
H 1.46 -2.35 0.86
H 1.75 0.92 1.93
H 2.11 1.59 -0.24
H 1.27 0.59 -1.43
H -0.75 1.36 -0.69
H -1.26 4.08 1.33
H -2.09 2.89 0.32
H -1.90 2.62 2.06

Rotational constants (GHz): 1.359, 0.625, 0.498

C=CC/C=C/C=C/C=C/C1CCC1, C13H18

31
C=CC/C=C/C=C/C=C/C1CCC1
C 4.09 3.59 -4.46
C 3.73 3.11 -3.26
C 3.72 1.65 -2.90
C 2.34 1.18 -2.55
C 1.99 0.71 -1.34
C 0.66 0.27 -1.00
C 0.31 -0.20 0.21
C -1.03 -0.64 0.54
C -1.39 -1.12 1.75
C -2.75 -1.57 2.10
C -3.42 -1.01 3.39
C -4.04 -2.41 3.62
C -2.94 -2.99 2.71
H 4.07 4.64 -4.67
H 4.41 2.92 -5.25
H 3.41 3.80 -2.49
H 4.11 1.08 -3.74
H 4.39 1.48 -2.05
H 1.59 1.25 -3.33
H 2.74 0.64 -0.56
H -0.10 0.34 -1.78
H 1.06 -0.27 0.98
H -1.78 -0.56 -0.24
H -0.63 -1.19 2.53
H -3.42 -1.45 1.25
H -2.66 -0.79 4.14
H -4.08 -0.16 3.28
H -4.10 -2.77 4.64
H -5.02 -2.49 3.15
H -3.19 -3.80 2.03
H -2.06 -3.27 3.29

Rotational constants (GHz): 4.901, 0.156, 0.155